# Calculated bond dissociation enthalpies (isolated molecules, 298.15 K, some bonds left out, machine-learned potential, ±2 kJ/mol)

## N#CC1CCCC(C(N)=O)O1

bond	radicals formed	bond dissociation enthalpy (kJ/mol)
C-C	N#CC1CCC[CH]O1 + N[C]=O	364
C-H	N#C[C]1CCCC(C(N)=O)O1 + hydrogen atom, [H]	371
C-H	N#CC1CCC[C](C(N)=O)O1 + hydrogen atom, [H]	378
C-H	N#CC1C[CH]CC(C(N)=O)O1 + hydrogen atom, [H]	418
C-H	N#CC1CC[CH]C(C(N)=O)O1 + hydrogen atom, [H]	421
C-H	N#CC1[CH]CCC(C(N)=O)O1 + hydrogen atom, [H]	424
C-N	N#CC1CCCC([C]=O)O1 + amino radical, [NH2]	431
C-C	[C]#N + NC(=O)C1CCC[CH]O1	479
N-H	N#CC1CCCC(C([NH])=O)O1 + hydrogen atom, [H]	485

## N#CC1CCCC(C=O)O1

bond	radicals formed	bond dissociation enthalpy (kJ/mol)
C-C	N#CC1CCC[CH]O1 + formyl radical, [CH]=O	338
C-H	N#C[C]1CCCC(C=O)O1 + hydrogen atom, [H]	372
C-H	N#CC1CCCC([C]=O)O1 + hydrogen atom, [H]	382
C-H	N#CC1C[CH]CC(C=O)O1 + hydrogen atom, [H]	418
C-H	N#CC1CC[CH]C(C=O)O1 + hydrogen atom, [H]	421
C-H	N#CC1[CH]CCC(C=O)O1 + hydrogen atom, [H]	424
C-C	[C]#N + O=CC1CCC[CH]O1	480

## N#CC1CCCC(CO)O1

bond	radicals formed	bond dissociation enthalpy (kJ/mol)
C-C	N#CC1CCC[CH]O1 + [CH2]O	367
C-H	N#C[C]1CCCC(CO)O1 + hydrogen atom, [H]	370
C-H	N#CC1CCCC([CH]O)O1 + hydrogen atom, [H]	399
C-O	[CH2]C1CCCC(C#N)O1 + hydroxyl radical, [OH]	402
C-H	N#CC1CCC[C](CO)O1 + hydrogen atom, [H]	410
C-H	N#CC1C[CH]CC(CO)O1 + hydrogen atom, [H]	417
C-H	N#CC1CC[CH]C(CO)O1 + hydrogen atom, [H]	421
C-H	N#CC1[CH]CCC(CO)O1 + hydrogen atom, [H]	424
O-H	N#CC1CCCC(C[O])O1 + hydrogen atom, [H]	446
C-C	[C]#N + OCC1CCC[CH]O1	480

## N#CC1CCCC(Cc2ccccc2)O1

bond	radicals formed	bond dissociation enthalpy (kJ/mol)
C-C	N#CC1CCC[CH]O1 + benzyl radical, [CH2]c1ccccc1	327
C-H	N#C[C]1CCCC(Cc2ccccc2)O1 + hydrogen atom, [H]	368
C-H	N#CC1CCCC([CH]c2ccccc2)O1 + hydrogen atom, [H]	374
C-H	N#CC1CCC[C](Cc2ccccc2)O1 + hydrogen atom, [H]	402
C-H	N#CC1C[CH]CC(Cc2ccccc2)O1 + hydrogen atom, [H]	415
C-H	N#CC1CC[CH]C(Cc2ccccc2)O1 + hydrogen atom, [H]	422
C-H	N#CC1[CH]CCC(Cc2ccccc2)O1 + hydrogen atom, [H]	424
C-C	[CH2]C1CCCC(C#N)O1 + phenyl radical, [c]1ccccc1	435
C-H	N#CC1CCCC(Cc2[c]cccc2)O1 + hydrogen atom, [H]	469
C-H	N#CC1CCCC(Cc2c[c]ccc2)O1 + hydrogen atom, [H]	470
C-H	N#CC1CCCC(Cc2cc[c]cc2)O1 + hydrogen atom, [H]	470
C-C	[C]#N + [CH]1CCCC(Cc2ccccc2)O1	481

## N#CC1CCCC(Cl)O1

bond	radicals formed	bond dissociation enthalpy (kJ/mol)
C-Cl	N#CC1CCC[CH]O1 + chlorine atom, [Cl]	355
C-H	N#C[C]1CCCC(Cl)O1 + hydrogen atom, [H]	373
C-H	N#CC1CCC[C](Cl)O1 + hydrogen atom, [H]	407
C-H	N#CC1C[CH]CC(Cl)O1 + hydrogen atom, [H]	418
C-H	N#CC1[CH]CCC(Cl)O1 + hydrogen atom, [H]	424
C-C	[C]#N + ClC1CCC[CH]O1	480

## N#CC1CCCC(O)O1

bond	radicals formed	bond dissociation enthalpy (kJ/mol)
C-H	N#C[C]1CCCC(O)O1 + hydrogen atom, [H]	368
C-H	N#CC1CCC[C](O)O1 + hydrogen atom, [H]	398
C-H	N#CC1C[CH]CC(O)O1 + hydrogen atom, [H]	418
C-O	N#CC1CCC[CH]O1 + hydroxyl radical, [OH]	421
C-H	N#CC1[CH]CCC(O)O1 + hydrogen atom, [H]	425
C-H	N#CC1CC[CH]C(O)O1 + hydrogen atom, [H]	425
O-H	N#CC1CCCC([O])O1 + hydrogen atom, [H]	445
C-C	[C]#N + OC1CCC[CH]O1	481

## N#CC1CCCC(S)O1

bond	radicals formed	bond dissociation enthalpy (kJ/mol)
C-S	N#CC1CCC[CH]O1 + sulfanyl radical, [SH]	307
S-H	N#CC1CCCC([S])O1 + hydrogen atom, [H]	368
C-H	N#C[C]1CCCC(S)O1 + hydrogen atom, [H]	369
C-H	N#CC1CCC[C](S)O1 + hydrogen atom, [H]	390
C-H	N#CC1CC[CH]C(S)O1 + hydrogen atom, [H]	416
C-H	N#CC1C[CH]CC(S)O1 + hydrogen atom, [H]	417
C-H	N#CC1[CH]CCC(S)O1 + hydrogen atom, [H]	424
C-C	[C]#N + SC1CCC[CH]O1	481

## N#CC1CCCCO1

bond	radicals formed	bond dissociation enthalpy (kJ/mol)
C-H	N#C[C]1CCCCO1 + hydrogen atom, [H]	370
C-H	N#CC1CCC[CH]O1 + hydrogen atom, [H]	410
C-H	N#CC1C[CH]CCO1 + hydrogen atom, [H]	417
C-H	N#CC1CC[CH]CO1 + hydrogen atom, [H]	420
C-H	N#CC1[CH]CCCO1 + hydrogen atom, [H]	424
C-C	[C]#N + [CH]1CCCCO1	482